# Tautomeric equilibria (computed, gas phase, 298.15 K, ±0.5 kcal/mol)

tautomer A,tautomer B,ΔH (A to B) (kcal/mol),ΔG (A to B) (kcal/mol)
C=C(O)c1ccc(F)cc1,CC(=O)c1ccc(F)cc1,-12.5,-12.9
O=CCOC1=CC=CC(=S)C1,O=CCOc1cccc(S)c1,-21.3,-21.4
OC=COC1=CC=CC(=S)C1,O=CCOc1cccc(S)c1,-27.0,-27.1
OC=COc1cccc(S)c1,O=CCOc1cccc(S)c1,-4.8,-4.9
CC(C)(C)NC(CN)=C(O)O,CC(C)(C)NC(CN)C(=O)O,-22.5,-22.8
C=C(O)OC1CCC=C1C1CC1,CC(=O)OC1CCC=C1C1CC1,-26.7,-26.8